Conformers, computed (isolated molecules, atoms numbered as in the SMILES, hydrogens last, machine-learned potential, ±0.1 kcal/mol)

COC(=O)N(C(=O)c1cn(C)cn1)[C@@]1(F)S[C@H]1/C=N\O

conformer: shape | relative energy (kcal/mol)
1: C1-O2-C3-O4 -1°; O2-C3-N5-C6 179°; C3-N5-C6-O7 135°; N5-C6-C8-C9 162°; C3-N5-C14-F15 -70° | 0.00
2: C1-O2-C3-O4 -5°; O2-C3-N5-C6 146°; C3-N5-C6-O7 159°; N5-C6-C8-C9 158°; C3-N5-C14-F15 98° | 0.90
3: C1-O2-C3-O4 -4°; O2-C3-N5-C6 -18°; C3-N5-C6-O7 -33°; N5-C6-C8-C9 170°; C3-N5-C14-F15 -73° | 2.11

COC(=O)N(C(=O)c1nnc(CO)n1C=O)c1nc(C(N)=O)co1

1: C1-O2-C3-O4 -4°; O2-C3-N5-C6 -31°; C3-N5-C6-O7 -17°; N5-C6-C8-N9 -25°; N10-C11-C12-O13 115°; hydrogen bond O13-H···O16 2.05 Å | 0.00
2: C1-O2-C3-O4 -1°; O2-C3-N5-C6 164°; C3-N5-C6-O7 147°; N5-C6-C8-N9 -32°; N10-C11-C12-O13 -118°; hydrogen bond O13-H···O16 2.06 Å | 0.06
3: C1-O2-C3-O4 -15°; O2-C3-N5-C6 -34°; C3-N5-C6-O7 159°; N5-C6-C8-N9 -24°; N10-C11-C12-O13 116°; hydrogen bond O13-H···O16 2.05 Å | 0.26
4: C1-O2-C3-O4 6°; O2-C3-N5-C6 41°; C3-N5-C6-O7 12°; N5-C6-C8-N9 20°; N10-C11-C12-O13 118°; hydrogen bond O13-H···O16 2.05 Å | 1.44
5: C1-O2-C3-O4 -3°; O2-C3-N5-C6 160°; C3-N5-C6-O7 150°; N5-C6-C8-N9 -33°; N10-C11-C12-O13 103° | 2.45

COC(=O)N(C(=O)c1onnc1C#N)c1nnon1

1: C1-O2-C3-O4 1°; O2-C3-N5-C6 172°; C3-N5-C6-O7 151°; N5-C6-C8-O9 154°; C3-N5-C15-N16 -61° | 0.00
2: C1-O2-C3-O4 1°; O2-C3-N5-C6 167°; C3-N5-C6-O7 156°; N5-C6-C8-O9 152°; C3-N5-C15-N16 119° | 0.08
3: C1-O2-C3-O4 -3°; O2-C3-N5-C6 171°; C3-N5-C6-O7 158°; N5-C6-C8-O9 -49°; C3-N5-C15-N16 116° | 0.58
4: C1-O2-C3-O4 7°; O2-C3-N5-C6 19°; C3-N5-C6-O7 -157°; N5-C6-C8-O9 37°; C3-N5-C15-N16 -119° | 1.92

COC(=O)N(C(C)=O)[C@@]1(C)CC[C@@H](C)[C@@H]1C

1: C1-O2-C3-O4 6°; O2-C3-N5-C6 62°; C3-N5-C6-C7 -1°; C3-N5-C9-C10 16° | 0.00
2: C1-O2-C3-O4 3°; O2-C3-N5-C6 -2°; C3-N5-C6-C7 59°; C3-N5-C9-C10 -173° | 0.97
3: C1-O2-C3-O4 -8°; O2-C3-N5-C6 128°; C3-N5-C6-C7 14°; C3-N5-C9-C10 92° | 1.30
4: C1-O2-C3-O4 -6°; O2-C3-N5-C6 -63°; C3-N5-C6-C7 14°; C3-N5-C9-C10 88° | 1.69
5: C1-O2-C3-O4 2°; O2-C3-N5-C6 -12°; C3-N5-C6-C7 57°; C3-N5-C9-C10 69° | 1.79

COC(=O)N(C(C)=O)[C@@]1(C)CC[C@@H](C)[C@H]1C

1: C1-O2-C3-O4 8°; O2-C3-N5-C6 -128°; C3-N5-C6-C7 -7°; C3-N5-C9-C10 -100° | 0.00
2: C1-O2-C3-O4 3°; O2-C3-N5-C6 -6°; C3-N5-C6-C7 56°; C3-N5-C9-C10 68° | 0.81
3: C1-O2-C3-O4 0°; O2-C3-N5-C6 169°; C3-N5-C6-C7 50°; C3-N5-C9-C10 70° | 1.23

COC(=O)N(C(C)=O)[C@@H]1C[C@@H]2CCN[C@H](/N=N/c3cnn[nH]3)[C@@H]21

1: C1-O2-C3-O4 -6°; O2-C3-N5-C6 151°; C3-N5-C6-C7 -4°; C3-N5-C9-C10 -21°; N14-C15-N16-N17 28°; hydrogen bond N22-H···O4 1.86 Å | 0.00
2: C1-O2-C3-O4 5°; O2-C3-N5-C6 -160°; C3-N5-C6-C7 -28°; C3-N5-C9-C10 167°; N14-C15-N16-N17 94°; hydrogen bond N22-H···O4 1.86 Å | 3.09
3: C1-O2-C3-O4 -2°; O2-C3-N5-C6 4°; C3-N5-C6-C7 144°; C3-N5-C9-C10 148°; N14-C15-N16-N17 83°; hydrogen bond N22-H···O8 1.81 Å | 4.89
4: C1-O2-C3-O4 -6°; O2-C3-N5-C6 153°; C3-N5-C6-C7 5°; C3-N5-C9-C10 -22°; N14-C15-N16-N17 113° | 5.19